# Computed reaction enthalpies from bond strengths (gas phase, 298.15 K, bond dissociation enthalpies in kcal/mol, ±0.5 kcal/mol)

NC1CSC(C(=O)O)C1 + C → CC(=O)O + NC1CCSC1
Broken: C-C in NC1CSC(C(=O)O)C1 82.5, C-H in C 104.7
Formed: C-C in CC(=O)O 93.8, C-H in NC1CCSC1 91.0
ΔH = 187.2 - 184.8 = 2.4 kcal/mol

C#CCC=C([SiH3])C1CC1 + CCl → CCC=C([SiH3])C1CC1 + C#CCl
Broken: C-C in C#CCC=C([SiH3])C1CC1 107.3, C-Cl in CCl 83.6
Formed: C-C in CCC=C([SiH3])C1CC1 72.5, C-Cl in C#CCl 109.6
ΔH = 190.9 - 182.1 = 8.8 kcal/mol

C=CC(O)NC(C)=O + Br → CC(=O)NC(O)C=CBr + [H][H]
Broken: C-H in C=CC(O)NC(C)=O 112.1, Br-H in Br 87.2
Formed: C-Br in CC(=O)NC(O)C=CBr 81.0, H-H in [H][H] 104.1
ΔH = 199.3 - 185.1 = 14.2 kcal/mol

NC(=O)C=CCC1CC1 + Cl → ClC=CCC1CC1 + NC=O
Broken: C-C in NC(=O)C=CCC1CC1 100.2, Cl-H in Cl 103.0
Formed: C-Cl in ClC=CCC1CC1 95.5, C-H in NC=O 93.8
ΔH = 203.2 - 189.3 = 13.9 kcal/mol